A relaxed molecule: computed positions (Å); atoms in the order of the SMILES, hydrogens last

atom x y z
C1 0.905 -1.192 -3.528
C2 0.788 -0.712 -2.426
C3 0.672 -0.107 -1.148
C4 0.208 -0.707 -0.043
Br5 -0.333 -2.518 -0.098
C6 0.056 -0.076 1.280
C7 -0.125 1.410 1.407
C8 -1.284 0.492 1.670
H9 1.002 -1.629 -4.491
H10 0.994 0.922 -1.056
H11 0.601 -0.571 2.073
H12 -0.157 1.997 0.503
H13 0.347 1.892 2.249
H14 -2.062 0.452 0.922
H15 -1.611 0.348 2.687

SMILES: C#C/C=C(\Br)C1CC1